Computed conformers of N#CC(O)(C#N)CF (isolated molecules, atoms numbered as in the SMILES, hydrogens last, machine-learned potential, ±0.4 kJ/mol)

conformer	shape	relative energy (kJ/mol)
1	C2-C3-O4-H9 -69°; C2-C3-C7-F8 67°	0.00
2	C2-C3-O4-H9 -61°; C2-C3-C7-F8 60°	2.15